Enthalpies of isomers, calculated (isolated molecules, 298.15 K, ±1.2 kJ/mol):

**C11H10BNO4**

isomer: relative enthalpy (kJ/mol)
N#Cc1ccc(CC(=O)/C=C(\O)B(O)O)cc1: 0.0
N#Cc1ccc(CC(=O)/C=C(/O)B(O)O)cc1: 7.7

**C11H17N3OS2**

c1nnc(CO[C@H]2CCS[C@H]3NCCC[C@@H]23)s1: 0.0
c1nnc(CO[C@H]2CCS[C@@H]3NCCC[C@H]32)s1: 1.2
c1nnc(CO[C@H]2CCS[C@@H]3NCCC[C@@H]32)s1: 1.5
c1nnc(CO[C@H]2CCS[C@H]3NCCC[C@H]23)s1: 3.5

**C12H16BNO5S**

O=C(Oc1ccnc(B(O)O)c1)[C@H]1CC[C@H](S)C[C@H]1O: 0.0
O=C(Oc1ccnc(B(O)O)c1)[C@H]1CC[C@@H](S)C[C@@H]1O: 4.3
O=C(Oc1ccnc(B(O)O)c1)[C@H]1CC[C@H](S)C[C@@H]1O: 6.5
O=C(Oc1ccnc(B(O)O)c1)[C@H]1CC[C@@H](S)C[C@H]1O: 21.3

**C10H13FO**

CC(C)(C)c1ccc(F)c(O)c1: 0.0
Cc1ccc([C@H](O)CCF)cc1: 12.8
O[C@H](CCF)Cc1ccccc1: 14.5
OC[C@H](F)CCc1ccccc1: 16.5
COc1ccc(CCCF)cc1: 57.0